**Effects of one substituent, computed (gas phase, 298.15 K, ±0.5 kcal/mol)**

**Bond dissociation enthalpy**

substituent,molecule,product,bond dissociation enthalpy (kcal/mol)
trimethylsilyl,CC(=O)NCC(O)[Si](C)(C)C,CC(=O)N[CH]C(O)[Si](C)(C)C + [H],91.7
H,CC(=O)NCCO,CC(=O)N[CH]CO + [H],93.7
propargyl,C#CCC(O)CNC(C)=O,C#CCC(O)[CH]NC(C)=O + [H],94.5
chloromethyl,CC(=O)NCC(O)CCl,CC(=O)N[CH]C(O)CCl + [H],95.3
amino,CC(=O)NCC(N)O,CC(=O)N[CH]C(N)O + [H],95.6
cyanomethyl,CC(=O)NCC(O)CC#N,CC(=O)N[CH]C(O)CC#N + [H],96.1
hydroxy,CC(=O)NCC(O)O,CC(=O)N[CH]C(O)O + [H],96.3
hydroxymethyl,CC(=O)NCC(O)CO,CC(=O)N[CH]C(O)CO + [H],97.8

**Deprotonation enthalpy**

substituent,molecule,product,deprotonation enthalpy (kcal/mol)
trifluoromethoxy,C#CCC(CC=O)OC(F)(F)F,C#CCC([CH-]C=O)OC(F)(F)F,347.8
cyanomethyl,C#CCC(CC#N)CC=O,C#CCC([CH-]C=O)CC#N,348.5
acetyl,C#CCC(CC=O)C(C)=O,C#CCC([CH-]C=O)C(C)=O,349.7
hydroxy,C#CCC(O)CC=O,C#CCC(O)[CH-]C=O,351.5
difluoromethyl,C#CCC(CC=O)C(F)F,C#CCC([CH-]C=O)C(F)F,352.0
methyl,C#CCC(C)CC=O,C#CCC(C)[CH-]C=O,358.6
cyclopropyl,C#CCC(CC=O)C1CC1,C#CCC([CH-]C=O)C1CC1,359.1
H,C#CCCCC=O,C#CCC[CH-]C=O,361.2

**Proton affinity**

substituent,molecule,product,proton affinity (kcal/mol)
cyano,N#CC1CCCC1=O,N#CC1CCCC1=[OH+],186.3
nitro,O=C1CCCC1[N+](=O)[O-],O=[N+]([O-])C1CCCC1=[OH+],192.1
bromo,O=C1CCCC1Br,[OH+]=C1CCCC1Br,194.4
cyanomethyl,N#CCC1CCCC1=O,N#CCC1CCCC1=[OH+],195.5
4-nitrophenyl,O=C1CCCC1c1ccc([N+](=O)[O-])cc1,O=[N+]([O-])c1ccc(C2CCCC2=[OH+])cc1,196.2
methyl,CC1CCCC1=O,CC1CCCC1=[OH+],199.4
fluoromethyl,O=C1CCCC1CF,[OH+]=C1CCCC1CF,199.5
ethyl,CCC1CCCC1=O,CCC1CCCC1=[OH+],200.2
4-fluorophenyl,O=C1CCCC1c1ccc(F)cc1,[OH+]=C1CCCC1c1ccc(F)cc1,202.5
methoxy,COC1CCCC1=O,COC1CCCC1=[OH+],202.5
silyl,O=C1CCCC1[SiH3],[OH+]=C1CCCC1[SiH3],203.2
propynyl,CC#CC1CCCC1=O,CC#CC1CCCC1=[OH+],203.2
2-thienyl,O=C1CCCC1c1cccs1,[OH+]=C1CCCC1c1cccs1,204.2
dihydroxyboryl,O=C1CCCC1B(O)O,OB(O)C1CCCC1=[OH+],205.1
phenyl,O=C1CCCC1c1ccccc1,[OH+]=C1CCCC1c1ccccc1,205.5
dimethylphosphino,CP(C)C1CCCC1=O,CP(C)C1CCCC1=[OH+],205.7
hydroxymethyl,O=C1CCCC1CO,OCC1CCCC1=[OH+],207.8
methoxycarbonyl,COC(=O)C1CCCC1=O,COC(=O)C1CCCC1=[OH+],208.2
4-aminophenyl,Nc1ccc(C2CCCC2=O)cc1,Nc1ccc(C2CCCC2=[OH+])cc1,209.8
trimethylsilyl,C[Si](C)(C)C1CCCC1=O,C[Si](C)(C)C1CCCC1=[OH+],210.7